**Calculated conformers of FC(F)(F)[C@@H]1NCC[C@@H]2CCC[C@@H]21 (gas phase, atoms numbered as in the SMILES, hydrogens last, ±0.4 kJ/mol)**

| conformer | shape | energy above the lowest (kJ/mol) |
| --- | --- | --- |
| 1 | F1-C2-C5-N6 -61°; C2 on C5 equatorial; C10 on C9 equatorial; C12 on C13 axial | 0.00 |
| 2 | F1-C2-C5-N6 62° | 16.61 |
| 3 | F1-C2-C5-N6 177° | 31.92 |